## Conformers (calculated, isolated molecules, atoms numbered as in the SMILES, hydrogens last, ±0.1 kcal/mol)

### C[N@]1C[C@H]1Cc1ccccc1

conformer: shape | energy above the lowest (kcal/mol)
1: C3-C4-C5-C6 151°; C4-C5-C6-C7 -72° | 0.00
2: C3-C4-C5-C6 -88°; C4-C5-C6-C7 -87° | 0.82

### C[N@]1C[C@@H]1Cc1ccccc1

1: C3-C4-C5-C6 92°; C4-C5-C6-C7 86° | 0.00
2: C3-C4-C5-C6 -156°; C4-C5-C6-C7 -74° | 0.26
3: C3-C4-C5-C6 -145°; C4-C5-C6-C7 126° | 0.27
4: C3-C4-C5-C6 -169°; C4-C5-C6-C7 -108° | 0.99

### C[N@]1C[C@@H]1S(C)(=O)=O

conformer: shape; energy above the lowest (kcal/mol)
1: C3-C4-S5-C6 -143°; 0.00
2: C3-C4-S5-C6 101°; 1.02
3: C3-C4-S5-C6 5°; 3.92

### C[N@]1C[C@@H]1[S@@](C)=O

1: C3-C4-S5-C6 95°; 0.00
2: C3-C4-S5-C6 -141°; 0.22

### COC(=O)[C@H]1C[N@]1C(C)(C)C

conformer: shape | energy above the lowest (kcal/mol)
1: C1-O2-C3-O4 0°; O2-C3-C5-C6 158°; C6-N7-C8-C9 94° | 0.00
2: C1-O2-C3-O4 2°; O2-C3-C5-C6 -24°; C6-N7-C8-C9 -150° | 0.12
3: C1-O2-C3-O4 -175°; O2-C3-C5-C6 168°; C6-N7-C8-C9 -159° | 8.60